Conformers (computed, gas phase, atoms numbered as in the SMILES, hydrogens last, machine-learned potential, ±0.1 kcal/mol)

N=C(CCO)OCB(O)O

conformer,shape,relative energy (kcal/mol)
1,N1-C2-C3-C4 -74°; C2-C3-C4-O5 -57°; C3-C4-O5-H16 -179°; N1-C2-O6-C7 6°; C2-O6-C7-B8 72°; hydrogen bond O10-H···O5 1.96 Å,0.00
2,N1-C2-C3-C4 -117°; C2-C3-C4-O5 63°; C3-C4-O5-H16 -175°; N1-C2-O6-C7 2°; C2-O6-C7-B8 178°,4.59
3,N1-C2-C3-C4 -123°; C2-C3-C4-O5 58°; C3-C4-O5-H16 68°; N1-C2-O6-C7 -7°; C2-O6-C7-B8 76°; hydrogen bond O10-H···N1 1.89 Å,4.67
4,N1-C2-C3-C4 -96°; C2-C3-C4-O5 -64°; C3-C4-O5-H16 -179°; N1-C2-O6-C7 14°; C2-O6-C7-B8 142°; hydrogen bond O9-H···O5 2.01 Å,5.60
5,N1-C2-C3-C4 84°; C2-C3-C4-O5 67°; C3-C4-O5-H16 -63°; N1-C2-O6-C7 -9°; C2-O6-C7-B8 -67°; hydrogen bond O5-H···O10 2.08 Å,7.37

CC(=O)N/C=C\CC(F)F

conformer,shape,relative energy (kcal/mol)
1,C1-C2-N4-C5 -177°; C2-N4-C5-C6 -173°; C5-C6-C7-C8 -83°; C6-C7-C8-F9 69°,0.00
2,C1-C2-N4-C5 -178°; C2-N4-C5-C6 179°; C5-C6-C7-C8 -120°; C6-C7-C8-F9 -64°,1.71
3,C1-C2-N4-C5 -3°; C2-N4-C5-C6 171°; C5-C6-C7-C8 85°; C6-C7-C8-F9 176°,2.20
4,C1-C2-N4-C5 0°; C2-N4-C5-C6 179°; C5-C6-C7-C8 116°; C6-C7-C8-F9 62°,2.95
5,C1-C2-N4-C5 177°; C2-N4-C5-C6 -180°; C5-C6-C7-C8 -21°; C6-C7-C8-F9 -49°,3.18

NC(=O)c1ncccc1CCC[C@H]1CO[C@@H](C=O)OC1

conformer,shape,relative energy (kcal/mol)
1,H21-N1-C2-O3 173°; N1-C2-C4-N5 9°; C8-C9-C10-C11 94°; C9-C10-C11-C12 172°; C10-C11-C12-C13 -71°; C12 on C13 axial; C17 on C16 equatorial,0.00
2,H21-N1-C2-O3 173°; N1-C2-C4-N5 9°; C8-C9-C10-C11 95°; C9-C10-C11-C12 169°; C10-C11-C12-C13 56°; C12 on C13 axial; C17 on C16 equatorial,1.88
3,H21-N1-C2-O3 175°; N1-C2-C4-N5 7°; C8-C9-C10-C11 98°; C9-C10-C11-C12 -65°; C10-C11-C12-C13 176°; C12 on C13 equatorial; C17 on C16 axial,3.20
4,H21-N1-C2-O3 175°; N1-C2-C4-N5 7°; C8-C9-C10-C11 93°; C9-C10-C11-C12 177°; C10-C11-C12-C13 -73°,5.10
5,H21-N1-C2-O3 3°; N1-C2-C4-N5 5°; C8-C9-C10-C11 97°; C9-C10-C11-C12 175°; C10-C11-C12-C13 -178°,5.64

NC(=O)c1ncccc1CCC[C@H]1CO[C@H](C=O)OC1

conformer,shape,relative energy (kcal/mol)
1,H21-N1-C2-O3 -174°; N1-C2-C4-N5 -7°; C8-C9-C10-C11 -96°; C9-C10-C11-C12 -178°; C10-C11-C12-C13 175°; C12 on C13 equatorial; C17 on C16 equatorial,0.00
2,H21-N1-C2-O3 178°; N1-C2-C4-N5 3°; C8-C9-C10-C11 100°; C9-C10-C11-C12 -61°; C10-C11-C12-C13 179°; C12 on C13 equatorial; C17 on C16 equatorial,0.67
3,H21-N1-C2-O3 8°; N1-C2-C4-N5 17°; C8-C9-C10-C11 74°; C9-C10-C11-C12 77°; C10-C11-C12-C13 -77°; C12 on C13 equatorial; C17 on C16 equatorial,1.10
4,H21-N1-C2-O3 5°; N1-C2-C4-N5 9°; C8-C9-C10-C11 97°; C9-C10-C11-C12 178°; C10-C11-C12-C13 -178°,4.94
5,H21-N1-C2-O3 3°; N1-C2-C4-N5 5°; C8-C9-C10-C11 98°; C9-C10-C11-C12 176°; C10-C11-C12-C13 -176°,5.18

CN1CCC[C@@H]1C(=O)O

conformer,shape,relative energy (kcal/mol)
1,C5-C6-C7-O8 74°; C6-C7-O9-H20 -3°; hydrogen bond O9-H···N2 1.89 Å,0.00
2,C5-C6-C7-O8 54°; C6-C7-O9-H20 1°; hydrogen bond O9-H···N2 1.86 Å,2.16
3,C5-C6-C7-O8 -113°; C6-C7-O9-H20 -179°,2.66
4,C5-C6-C7-O8 148°; C6-C7-O9-H20 -176°,3.32
5,C5-C6-C7-O8 -29°; C6-C7-O9-H20 176°,5.26

CC(C)[C@@H]1CC[C@@H](C(C)(C)C)C[C@@H]1C(=O)Oc1cc(CN)c(F)s1

conformer,shape,relative energy (kcal/mol)
1,C1-C2-C4-C5 172°; C6-C7-C8-C9 -172°; C12-C13-C14-O15 -106°; C13-C14-O16-C17 -176°; C14-O16-C17-C18 177°; C2 on C4 equatorial; C8 on C7 equatorial; C14 on C13 axial,0.00
2,C1-C2-C4-C5 -80°; C6-C7-C8-C9 -57°; C12-C13-C14-O15 124°; C13-C14-O16-C17 -177°; C14-O16-C17-C18 177°; C2 on C4 equatorial; C8 on C7 equatorial; C14 on C13 axial,2.32
3,C1-C2-C4-C5 -54°; C6-C7-C8-C9 63°; C12-C13-C14-O15 111°; C13-C14-O16-C17 -179°; C14-O16-C17-C18 -98°; C2 on C4 equatorial; C8 on C7 equatorial; C14 on C13 axial,2.44
4,C1-C2-C4-C5 -177°; C6-C7-C8-C9 -56°; C12-C13-C14-O15 115°; C13-C14-O16-C17 -177°; C14-O16-C17-C18 -80°; C2 on C4 equatorial; C8 on C7 equatorial; C14 on C13 axial,2.86
5,C1-C2-C4-C5 -54°; C6-C7-C8-C9 -169°; C12-C13-C14-O15 -65°; C13-C14-O16-C17 177°; C14-O16-C17-C18 27°; C2 on C4 equatorial; C8 on C7 equatorial; C14 on C13 axial,3.45